Calculated positions (Å), relaxed molecules. Atoms in the order of the SMILES, hydrogens last

CS(=O)(=O)CC(=C=O)B(O)O

Bonds of each atom but hydrogen, with their lengths:
C1: S2 1.762, H12 1.087, H13 1.085, H14 1.086
S2: C1 1.762, O3 1.431, O4 1.443, C5 1.787
O3: S2 1.431
O4: S2 1.443
C5: S2 1.787, C6 1.504, H15 1.092, H16 1.090
C6: C5 1.504, C7 1.323, B9 1.561
C7: C6 1.323, O8 1.155
O8: C7 1.155
B9: C6 1.561, O10 1.352, O11 1.364
O10: B9 1.352, H17 0.967
O11: B9 1.364, H18 0.959

Double bonds: S2=O3, S2=O4, C6=C7, C7=O8

Positions:
C1 2.230 0.550 0.101
S2 0.793 1.512 0.439
O3 1.073 2.884 0.146
O4 0.326 1.156 1.757
C5 -0.429 0.943 -0.734
C6 -0.735 -0.527 -0.653
C7 -0.404 -1.289 -1.683
O8 -0.115 -1.968 -2.572
B9 -1.528 -1.241 0.487
O10 -1.743 -0.685 1.701
O11 -2.023 -2.480 0.203
H12 2.972 0.876 0.825
H13 1.999 -0.502 0.236
H14 2.569 0.762 -0.909
H15 -1.298 1.555 -0.482
H16 -0.073 1.256 -1.715
H17 -1.172 0.073 1.886
H18 -2.444 -2.874 0.969

COC(=O)[C@H](NC(C)C)C(=O)O

Bonds of each atom but hydrogen, with their lengths:
C1: O2 1.436, H13 1.084, H14 1.086, H15 1.087
O2: C1 1.436, C3 1.327
C3: O2 1.327, O4 1.206, C5 1.518
O4: C3 1.206
C5: C3 1.518, N6 1.452, C10 1.545, H16 1.089
N6: C5 1.452, C7 1.471, H17 1.018
C7: N6 1.471, C8 1.524, C9 1.518, H18 1.094
C8: C7 1.524, H19 1.090, H20 1.091, H21 1.090
C9: C7 1.518, H22 1.089, H23 1.087, H24 1.092
C10: C5 1.545, O11 1.199, O12 1.330
O11: C10 1.199
O12: C10 1.330, H25 0.982

Double bonds: C3=O4, C10=O11

C5 [C@H]: H16, N6, C10 anticlockwise seen from C3

Positions:
C1 3.252 -1.305 1.069
O2 2.075 -1.380 0.250
C3 0.998 -0.816 0.782
O4 0.979 -0.197 1.817
C5 -0.244 -1.035 -0.063
N6 -1.206 0.045 0.060
C7 -1.075 1.115 -0.941
C8 0.294 1.785 -0.938
C9 -2.181 2.125 -0.694
C10 -0.889 -2.373 0.362
O11 -0.252 -3.363 0.589
O12 -2.216 -2.309 0.420
H13 4.022 -1.829 0.515
H14 3.067 -1.788 2.024
H15 3.529 -0.267 1.233
H16 0.048 -1.161 -1.105
H17 -1.098 0.446 0.989
H18 -1.239 0.642 -1.914
H19 0.330 2.574 -1.689
H20 1.093 1.077 -1.164
H21 0.497 2.228 0.037
H22 -2.154 2.913 -1.445
H23 -3.157 1.647 -0.722
H24 -2.055 2.592 0.285
H25 -2.422 -1.366 0.242